# Calculated conformers (gas phase, atoms numbered as in the SMILES, hydrogens last, ±0.1 kcal/mol)

## C=C(CCl)CO/C=C/C(C)(C)C

| conformer | shape | ΔE (kcal/mol) |
| --- | --- | --- |
| 1 | C1-C2-C3-Cl4 116°; C1-C2-C5-O6 126°; C2-C5-O6-C7 177°; C5-O6-C7-C8 1°; C7-C8-C9-C10 -2° | 0.00 |
| 2 | C1-C2-C3-Cl4 -112°; C1-C2-C5-O6 9°; C2-C5-O6-C7 81°; C5-O6-C7-C8 -5°; C7-C8-C9-C10 1° | 0.51 |
| 3 | C1-C2-C3-Cl4 -115°; C1-C2-C5-O6 -140°; C2-C5-O6-C7 74°; C5-O6-C7-C8 0°; C7-C8-C9-C10 2° | 0.61 |
| 4 | C1-C2-C3-Cl4 4°; C1-C2-C5-O6 128°; C2-C5-O6-C7 177°; C5-O6-C7-C8 1°; C7-C8-C9-C10 120° | 1.02 |
| 5 | C1-C2-C3-Cl4 116°; C1-C2-C5-O6 127°; C2-C5-O6-C7 -67°; C5-O6-C7-C8 158°; C7-C8-C9-C10 124° | 1.21 |

## C=C(CCl)CO/C=C\C(C)C

| conformer | shape | ΔE (kcal/mol) |
| --- | --- | --- |
| 1 | C1-C2-C3-Cl4 118°; C1-C2-C5-O6 130°; C2-C5-O6-C7 -67°; C5-O6-C7-C8 153°; C7-C8-C9-C10 -127° | 0.00 |
| 2 | C1-C2-C3-Cl4 -3°; C1-C2-C5-O6 -131°; C2-C5-O6-C7 67°; C5-O6-C7-C8 -151°; C7-C8-C9-C10 -110° | 0.86 |
| 3 | C1-C2-C3-Cl4 117°; C1-C2-C5-O6 3°; C2-C5-O6-C7 -174°; C5-O6-C7-C8 -165°; C7-C8-C9-C10 -123° | 1.40 |
| 4 | C1-C2-C3-Cl4 117°; C1-C2-C5-O6 1°; C2-C5-O6-C7 -180°; C5-O6-C7-C8 169°; C7-C8-C9-C10 -117° | 1.45 |

## C=C(CCl)CO/C=C/C=O

| conformer | shape | ΔE (kcal/mol) |
| --- | --- | --- |
| 1 | C1-C2-C3-Cl4 117°; C1-C2-C5-O6 125°; C2-C5-O6-C7 177°; C5-O6-C7-C8 1°; C7-C8-C9-O10 180° | 0.00 |
| 2 | C1-C2-C3-Cl4 120°; C1-C2-C5-O6 10°; C2-C5-O6-C7 79°; C5-O6-C7-C8 -3°; C7-C8-C9-O10 179° | 1.15 |
| 3 | C1-C2-C3-Cl4 3°; C1-C2-C5-O6 126°; C2-C5-O6-C7 177°; C5-O6-C7-C8 1°; C7-C8-C9-O10 180° | 1.27 |
| 4 | C1-C2-C3-Cl4 114°; C1-C2-C5-O6 122°; C2-C5-O6-C7 -70°; C5-O6-C7-C8 174°; C7-C8-C9-O10 179° | 1.60 |
| 5 | C1-C2-C3-Cl4 -114°; C1-C2-C5-O6 6°; C2-C5-O6-C7 79°; C5-O6-C7-C8 -175°; C7-C8-C9-O10 -180° | 1.88 |

## C=C(CCl)CO/C=C\C=O

| conformer | shape | ΔE (kcal/mol) |
| --- | --- | --- |
| 1 | C1-C2-C3-Cl4 116°; C1-C2-C5-O6 125°; C2-C5-O6-C7 -70°; C5-O6-C7-C8 172°; C7-C8-C9-O10 -180° | 0.00 |
| 2 | C1-C2-C3-Cl4 -113°; C1-C2-C5-O6 7°; C2-C5-O6-C7 78°; C5-O6-C7-C8 -173°; C7-C8-C9-O10 179° | 0.26 |
| 3 | C1-C2-C3-Cl4 1°; C1-C2-C5-O6 -125°; C2-C5-O6-C7 68°; C5-O6-C7-C8 -175°; C7-C8-C9-O10 -179° | 1.06 |
| 4 | C1-C2-C3-Cl4 119°; C1-C2-C5-O6 5°; C2-C5-O6-C7 -172°; C5-O6-C7-C8 -173°; C7-C8-C9-O10 -179° | 1.19 |
| 5 | C1-C2-C3-Cl4 97°; C1-C2-C5-O6 -127°; C2-C5-O6-C7 77°; C5-O6-C7-C8 -165°; C7-C8-C9-O10 -179° | 2.10 |

## C=C(CCl)CO/C=C\CO

| conformer | shape | ΔE (kcal/mol) |
| --- | --- | --- |
| 1 | C1-C2-C3-Cl4 115°; C1-C2-C5-O6 126°; C2-C5-O6-C7 -69°; C5-O6-C7-C8 163°; C7-C8-C9-O10 113° | 0.00 |
| 2 | C1-C2-C3-Cl4 115°; C1-C2-C5-O6 127°; C2-C5-O6-C7 -68°; C5-O6-C7-C8 170°; C7-C8-C9-O10 113° | 0.03 |
| 3 | C1-C2-C3-Cl4 118°; C1-C2-C5-O6 124°; C2-C5-O6-C7 164°; C5-O6-C7-C8 153°; C7-C8-C9-O10 -37° | 0.47 |
| 4 | C1-C2-C3-Cl4 116°; C1-C2-C5-O6 121°; C2-C5-O6-C7 94°; C5-O6-C7-C8 -154°; C7-C8-C9-O10 119° | 1.11 |
| 5 | C1-C2-C3-Cl4 -118°; C1-C2-C5-O6 -127°; C2-C5-O6-C7 -168°; C5-O6-C7-C8 -160°; C7-C8-C9-O10 132° | 1.39 |

## C=C(CCl)CO/C=C\COC

| conformer | shape | ΔE (kcal/mol) |
| --- | --- | --- |
| 1 | C1-C2-C3-Cl4 124°; C1-C2-C5-O6 135°; C2-C5-O6-C7 -65°; C5-O6-C7-C8 144°; C7-C8-C9-O10 -103° | 0.00 |
| 2 | C1-C2-C3-Cl4 121°; C1-C2-C5-O6 129°; C2-C5-O6-C7 157°; C5-O6-C7-C8 179°; C7-C8-C9-O10 106° | 0.88 |
| 3 | C1-C2-C3-Cl4 10°; C1-C2-C5-O6 -116°; C2-C5-O6-C7 72°; C5-O6-C7-C8 -150°; C7-C8-C9-O10 123° | 1.21 |
| 4 | C1-C2-C3-Cl4 -1°; C1-C2-C5-O6 127°; C2-C5-O6-C7 -67°; C5-O6-C7-C8 159°; C7-C8-C9-O10 -128° | 1.27 |
| 5 | C1-C2-C3-Cl4 116°; C1-C2-C5-O6 126°; C2-C5-O6-C7 174°; C5-O6-C7-C8 -168°; C7-C8-C9-O10 132° | 1.88 |